# Reaction thermochemistry (calculated, gas phase, 298.15 K, from a machine-learned potential, ±3 kJ/mol)

| reaction | reaction enthalpy (kJ/mol) | Gibbs energy of reaction (kJ/mol) | log10 K |
| --- | --- | --- | --- |
| CC(=O)N1CCC([N+](=O)[O-])CC1 + 3 [H][H] = CC(=O)N1CCC(N)CC1 + 2 O | -435 | -421 | 73.7 |
| CC(=O)N1CCC([N+](=O)[O-])CC1 + ClCl = O=C(CCl)N1CCC([N+](=O)[O-])CC1 + Cl | -104 | -101 | 17.7 |